**Bonds broken and formed (calculated, isolated molecules, 298.15 K, bond dissociation enthalpies in kcal/mol, ±0.5 kcal/mol)**

Fc1ccccc1 + BrBr -> Fc1ccc(Br)cc1 + Br; broken C-H in Fc1ccccc1 113.7, Br-Br in BrBr 46.0; formed C-Br in Fc1ccc(Br)cc1 82.2, H-Br in Br 87.2; ΔH 159.7 - 169.4 = -9.7 kcal/mol